# Conformers (calculated, isolated molecules, atoms numbered as in the SMILES, hydrogens last, ±0.4 kJ/mol)

## O[C@@H]1CC[C@@H](C2CC2)C1

| conformer | shape | relative energy (kJ/mol) |
| --- | --- | --- |
| 1 | H10-O1-C2-C3 -60°; C4-C5-C6-C7 -85° | 0.0 |
| 2 | H10-O1-C2-C3 -62°; C4-C5-C6-C7 -88° | 1.2 |
| 3 | H10-O1-C2-C3 171°; C4-C5-C6-C7 -87° | 1.2 |
| 4 | H10-O1-C2-C3 173°; C4-C5-C6-C7 35° | 3.6 |
| 5 | H10-O1-C2-C3 55°; C4-C5-C6-C7 -84° | 4.2 |

## O[C@@H]1CC[C@@H]([C@H]2CO2)C1

| conformer | shape | relative energy (kJ/mol) |
| --- | --- | --- |
| 1 | H10-O1-C2-C3 -62°; C4-C5-C6-C7 -28° | 0.0 |
| 2 | H10-O1-C2-C3 -59°; C4-C5-C6-C7 -148° | 1.7 |
| 3 | H10-O1-C2-C3 173°; C4-C5-C6-C7 -148° | 2.3 |
| 4 | H10-O1-C2-C3 -63°; C4-C5-C6-C7 89° | 4.2 |
| 5 | H10-O1-C2-C3 -173°; C4-C5-C6-C7 -21° | 5.3 |

## O[C@@H]1CC[C@H]([C@@H]2CO2)C1

| conformer | shape | relative energy (kJ/mol) |
| --- | --- | --- |
| 1 | H10-O1-C2-C3 -59°; C4-C5-C6-C7 145° | 0.0 |
| 2 | H10-O1-C2-C3 -179°; C4-C5-C6-C7 148° | 4.4 |
| 3 | H10-O1-C2-C3 -67°; C4-C5-C6-C7 146° | 4.9 |
| 4 | H10-O1-C2-C3 -176°; C4-C5-C6-C7 146° | 5.9 |

## O[C@@H]1CC[C@H]([C@H]2CO2)C1

| conformer | shape | relative energy (kJ/mol) |
| --- | --- | --- |
| 1 | H10-O1-C2-C3 90°; C4-C5-C6-C7 -147°; hydrogen bond O1-H···O8 1.98 Å | 0.0 |
| 2 | H10-O1-C2-C3 173°; C4-C5-C6-C7 98° | 6.0 |
| 3 | H10-O1-C2-C3 -62°; C4-C5-C6-C7 -40° | 10.5 |
| 4 | H10-O1-C2-C3 57°; C4-C5-C6-C7 -141° | 11.6 |
| 5 | H10-O1-C2-C3 -65°; C4-C5-C6-C7 -142° | 12.3 |

## O[C@@H]1CC[C@@H](F)C1

| conformer | shape | relative energy (kJ/mol) |
| --- | --- | --- |
| 1 | H8-O1-C2-C3 -64° | 0.0 |
| 2 | H8-O1-C2-C3 -175° | 5.6 |
| 3 | H8-O1-C2-C3 59° | 9.1 |

## O[C@@H]1CC[C@H](F)C1

| conformer | shape | relative energy (kJ/mol) |
| --- | --- | --- |
| 1 | H8-O1-C2-C3 66° | 0.0 |
| 2 | H8-O1-C2-C3 -68° | 7.3 |
| 3 | H8-O1-C2-C3 -63° | 9.1 |
| 4 | H8-O1-C2-C3 63° | 14.8 |